**Acidities of CN(C)N1CCCC1=O, calculated (gas phase, 298.15 K, from a machine-learned potential, ±0.5 kcal/mol)**

| ion formed | atom | deprotonation enthalpy (kcal/mol) |
| --- | --- | --- |
| CN(C)N1CC[CH-]C1=O | C | 372.5 |